## Bonds broken and formed, computed (isolated molecules, 298.15 K, bond dissociation enthalpies in kcal/mol, ±0.6 kcal/mol)

SCNc1cccc(-c2ccccc2)c1 + ClCl (chlorine) -> Cl (hydrogen chloride) + SCNc1cccc(-c2ccccc2Cl)c1; broken H-C in SCNc1cccc(-c2ccccc2)c1 112.5, Cl-Cl in ClCl (chlorine) 57.8; formed H-Cl in Cl (hydrogen chloride) 103.0, C-Cl in SCNc1cccc(-c2ccccc2Cl)c1 95.9; ΔH 170.3 - 198.9 = -28.6 kcal/mol